Electron affinities of radicals (calculated, isolated molecules, 298.15 K, ±0.8 kcal/mol)

| radical | anion | electron affinity (kcal/mol) |
| --- | --- | --- |
| COC1CCC[C]1S(=O)(=O)NC(Cc1ccccc1)n1cnnc1 | COC1CCC[C-]1S(=O)(=O)NC(Cc1ccccc1)n1cnnc1 | 57.1 |
| COC1CCCC1S(=O)(=O)[N]C(Cc1ccccc1)n1cnnc1 | COC1CCCC1S(=O)(=O)[N-]C(Cc1ccccc1)n1cnnc1 | 92.1 |